# Computed conformers (isolated molecules, atoms numbered as in the SMILES, hydrogens last, machine-learned potential, ±0.004 eV)

## COC(=O)/C=C/C=O

conformer  shape                                                 ΔE (eV)
1          C1-O2-C3-O4 0°; O2-C3-C5-C6 -180°; C5-C6-C7-O8 -179°  0.000
2          C1-O2-C3-O4 0°; O2-C3-C5-C6 1°; C5-C6-C7-O8 -180°     0.014
3          C1-O2-C3-O4 0°; O2-C3-C5-C6 180°; C5-C6-C7-O8 1°      0.065
4          C1-O2-C3-O4 0°; O2-C3-C5-C6 0°; C5-C6-C7-O8 1°        0.098

## COC(=O)/C=C\C=O

conformer  shape                                                ΔE (eV)
1          C1-O2-C3-O4 0°; O2-C3-C5-C6 -180°; C5-C6-C7-O8 180°  0.000
2          C1-O2-C3-O4 -1°; O2-C3-C5-C6 -16°; C5-C6-C7-O8 177°  0.062
3          C1-O2-C3-O4 8°; O2-C3-C5-C6 75°; C5-C6-C7-O8 11°     0.179
4          C1-O2-C3-O4 3°; O2-C3-C5-C6 141°; C5-C6-C7-O8 -43°   0.227

## O=C(O)[C@@H](Nc1ccncc1)c1ccc(F)cc1

conformer  shape                                                                                        ΔE (eV)
1          O1-C2-O3-H19 -1°; O1-C2-C4-N5 -7°; C2-C4-N5-C6 -158°; C4-N5-C6-C7 -16°; C2-C4-C12-C13 92°    0.000
2          O1-C2-O3-H19 -2°; O1-C2-C4-N5 -18°; C2-C4-N5-C6 -177°; C4-N5-C6-C7 7°; C2-C4-C12-C13 90°     0.009
3          O1-C2-O3-H19 -1°; O1-C2-C4-N5 -34°; C2-C4-N5-C6 -59°; C4-N5-C6-C7 164°; C2-C4-C12-C13 -50°   0.081
4          O1-C2-O3-H19 0°; O1-C2-C4-N5 149°; C2-C4-N5-C6 -174°; C4-N5-C6-C7 12°; C2-C4-C12-C13 75°     0.098
5          O1-C2-O3-H19 1°; O1-C2-C4-N5 159°; C2-C4-N5-C6 -158°; C4-N5-C6-C7 -14°; C2-C4-C12-C13 -105°  0.103